**Heats of reaction (computed, gas phase, 298.15 K, machine-learned potential, ±0.03 eV)**

| reaction | heat of reaction (eV) | Gibbs energy of reaction (eV) |
| --- | --- | --- |
| COC(=O)c1nc(C(C)(C)C)co1 + water (O) = CC(C)(C)c1coc(C(=O)O)n1 + methanol (CO) | 0.184 | 0.142 |
| COC(=O)c1nc(C(C)(C)C)co1 + chlorine (ClCl) = COC(=O)c1nc(C(C)(C)C)c(Cl)o1 + hydrogen chloride (Cl) | -1.042 | -1.009 |
| COC(=O)c1nc(C(C)(C)C)co1 + methane (C) = ethane (CC) + COC(=O)c1nc(C(C)C)co1 | 0.238 | 0.172 |
| COC(=O)c1nc(C(C)(C)C)co1 + chlorine (ClCl) = COC(=O)c1nc(C(C)(C)CCl)co1 + hydrogen chloride (Cl) | -1.225 | -1.197 |
| COC(=O)c1nc(C(C)(C)C)co1 + chlorine (ClCl) = CC(C)(C)c1coc(C(=O)OCCl)n1 + hydrogen chloride (Cl) | -1.196 | -1.156 |
| COC(=O)c1nc(C(C)(C)C)co1 + nitric acid (O[N+](=O)[O-]) = COC(=O)c1nc(C(C)(C)C)c([N+](=O)[O-])o1 + water (O) | -0.832 | -0.751 |
| NCCOC(=O)c1cccc(C(F)(F)F)c1 + methane (C) = Cc1cccc(C(F)(F)F)c1 + NCCOC=O | 0.401 | 0.258 |
| NCCOC(=O)c1cccc(C(F)(F)F)c1 + water (O) = ethanolamine (NCCO) + O=C(O)c1cccc(C(F)(F)F)c1 | 0.137 | 0.079 |
| NCCOC(=O)c1cccc(C(F)(F)F)c1 + chlorine (ClCl) = NCC(Cl)OC(=O)c1cccc(C(F)(F)F)c1 + hydrogen chloride (Cl) | -1.314 | -1.271 |
| NCCOC(=O)c1cccc(C(F)(F)F)c1 + nitric acid (O[N+](=O)[O-]) = NCCOC(=O)c1cc([N+](=O)[O-])cc(C(F)(F)F)c1 + water (O) | -1.185 | -1.119 |
| NCCOC(=O)c1cccc(C(F)(F)F)c1 + methane (C) = ethylamine (CCN) + COC(=O)c1cccc(C(F)(F)F)c1 | 0.251 | 0.147 |
| NCCOC(=O)c1cccc(C(F)(F)F)c1 + nitric acid (O[N+](=O)[O-]) = NCCOC(=O)c1cc(C(F)(F)F)ccc1[N+](=O)[O-] + water (O) | -0.986 | -0.907 |
| NCCOC(=O)c1cccc(C(F)(F)F)c1 + chlorine (ClCl) = NCCOC(=O)c1cc(C(F)(F)F)ccc1Cl + hydrogen chloride (Cl) | -1.033 | -1.007 |
| NCCOC(=O)c1cccc(C(F)(F)F)c1 + chlorine (ClCl) = NCCOC(=O)c1ccc(Cl)c(C(F)(F)F)c1 + hydrogen chloride (Cl) | -1.128 | -1.093 |
| NC(=O)C1C2CCCC21 + methane (C) = CC1C2CCCC12 + formamide (NC=O) | 0.490 | 0.403 |
| NC(=O)C1C2CCCC21 + hydrogen ([H][H]) = carbamoylcyclohexane (NC(=O)C1CCCCC1) | -1.526 | -1.164 |
| NC(=O)C1C2CCCC21 + chlorine (ClCl) = NC(=O)C1(Cl)C2CCCC21 + hydrogen chloride (Cl) | -1.200 | -1.161 |
| NC(=O)C1C2CCCC21 + chlorine (ClCl) = NC(=O)C1C2CCCC21Cl + hydrogen chloride (Cl) | -1.172 | -1.131 |
| NC(=O)C1C2CCCC21 + water (O) = ammonia (N) + O=C(O)C1C2CCCC21 | 0.020 | 0.040 |
| NC(=O)C1C2CCCC21 + hydrogen ([H][H]) = NC(=O)CC1CCCC1 | -1.291 | -0.986 |